Bond lengths and angles of C[C@H](Oc1ncsn1)c1sncc1CC(C)(C)C, computed (gas phase, atoms numbered as in the SMILES, hydrogens last):

bond,length (Å)
C1-C2,1.516
C2-O3,1.440
O3-C4,1.332
C4:N5,1.367
N5:C6,1.304
C6:S7,1.705
S7:N8,1.648
C2-C9,1.503
C9:S10,1.706
S10:N11,1.640
N11:C12,1.319
C12:C13,1.424
C13-C14,1.503
C14-C15,1.545
C15-C16,1.525
C15-C17,1.528
C15-C18,1.527
N8:C4,1.312
C13:C9,1.378
C1-H19,1.087
C1-H20,1.088
C1-H21,1.088
C2-H22,1.091
C6-H23,1.079
C12-H24,1.081
C14-H25,1.094
C14-H26,1.090
C16-H27,1.092
C16-H28,1.091
C16-H29,1.090
C17-H30,1.091
C17-H31,1.091
C17-H32,1.091
C18-H33,1.092
C18-H34,1.091
C18-H35,1.089

angle,value (degrees)
C1-C2-O3,106.1
C1-C2-C9,112.3
O3-C2-C9,112.2
C2-O3-C4,115.9
O3-C4-N5,116.3
O3-C4-N8,123.2
N5-C4-N8,120.5
C4-N5-C6,107.2
N5-C6-S7,112.9
C6-S7-N8,92.4
S7-N8-C4,106.9
C2-C9-S10,119.9
C2-C9-C13,130.7
S10-C9-C13,109.1